**Calculated heats of reaction (isolated molecules, 298.15 K, ±3 kJ/mol)**

reaction	type	ΔH (kJ/mol)	Gibbs energy of reaction (kJ/mol)
CCC1C(B(O)O)CSC1C(=O)O + CO = CCC1C(B(O)O)CSC1C(=O)OC + O	esterification with methanol	-12	-7
CCC1C(B(O)O)CSC1C(=O)O + ClCl = CCC1C(B(O)O)CSC1(Cl)C(=O)O + Cl	chlorination of a saturated carbon	-107	-103
CCC1C(B(O)O)CSC1C(=O)O + C = CC + CC1C(B(O)O)CSC1C(=O)O	exchange of groups with methane	7	6
CCC1C(B(O)O)CSC1C(=O)O + OO = CCC1C(B(O)O)CS(=O)C1C(=O)O + O	oxidation of the sulfur atom with hydrogen peroxide	-207	-201
CCC1C(B(O)O)CSC1C(=O)O + ClCl = CCC1C(C(=O)O)SC(Cl)C1B(O)O + Cl	chlorination of a saturated carbon	-126	-121
CCC1C(B(O)O)CSC1C(=O)O = CCC1CSCC1B(O)O + O=C=O	loss of carbon dioxide	-17	-64
CCC1C(B(O)O)CSC1C(=O)O + CN = CCC1C(B(O)O)CSC1C(=O)NC + O	condensation of the acid with methylamine	-32	-29